**Geometry, calculated (isolated molecules, Å, at the energy minimum)**

42
C11H19F3N4O4S
H 4.077 0.980 -0.206
H 1.543 -1.965 -1.466
H 4.086 -0.678 -0.839
C 0.587 3.669 0.099
N -0.619 -1.887 0.946
O 0.179 -3.404 -1.800
H 2.335 1.171 -3.454
N -0.107 -1.616 -0.279
C -4.140 -1.949 1.960
C 3.446 0.125 -0.475
C -2.194 -0.685 2.417
C -0.284 0.142 -2.073
H 3.779 1.728 -2.590
H 2.934 -0.220 0.424
N 2.468 0.451 -1.499
H 0.337 -0.542 -2.652
S 2.025 3.074 -0.812
C -1.438 -0.872 1.143
F -5.455 -1.833 1.949
N -1.488 0.024 0.120
O -3.618 -0.743 2.213
C 1.461 1.357 -1.026
O 0.359 1.398 -1.903
C -1.905 0.678 3.031
H -0.298 3.629 -0.528
C 3.101 0.879 -2.740
H -1.194 0.356 -2.627
H 1.300 -3.073 -0.084
H -2.462 0.764 3.963
F -3.806 -2.861 2.882
H -1.892 -1.463 3.118
H -0.389 -4.000 -1.304
H 0.430 3.083 1.003
H -2.064 1.543 1.304
H -0.834 0.697 3.267
H 0.792 4.700 0.377
C -0.646 -0.481 -0.765
O -2.279 1.762 2.221
F -3.759 -2.448 0.778
C 0.816 -2.545 -0.904
H 3.672 0.048 -3.150
H 1.142 1.008 -0.037
SMILES: CS[C@@H](OCc1nc([C@@H](CO)OC(F)(F)F)nn1CO)N(C)C

42
C11H19F3N4O4S
N -1.445 2.029 -0.382
O 0.585 3.295 1.329
H -0.328 3.487 1.561
C 2.033 -3.238 0.076
H 0.278 4.060 -0.563
C -4.185 1.412 -0.364
H 4.514 -2.446 0.700
C 2.158 -0.883 0.525
C -1.784 0.833 -0.834
H -3.334 2.988 -1.056
O 2.450 0.355 -0.109
F -5.103 -1.656 -0.876
H 1.579 1.263 2.435
C 0.302 0.860 -1.061
C -3.846 -1.873 -0.463
C 1.568 0.291 2.919
H 4.545 -1.086 -0.441
H 4.425 -2.746 -1.045
H 1.074 -1.010 0.609
H -5.187 0.991 -0.399
H 2.285 -3.590 1.083
O -3.280 -0.771 0.046
F -3.871 -2.797 0.480
N -0.744 0.079 -1.270
H 2.356 -3.986 -0.646
F -3.182 -2.357 -1.514
C -3.201 0.358 -0.851
N 2.667 -1.972 -0.248
O -4.177 2.548 -1.198
C 1.729 0.507 -1.323
H 0.952 -3.134 0.000
S 2.824 -0.793 2.215
H -3.949 1.662 0.672
N -0.103 2.036 -0.538
C 0.658 3.172 -0.058
C 4.119 -2.068 -0.251
H -3.457 0.044 -1.863
H 1.754 -0.411 -1.909
H 1.809 0.408 3.973
H 0.582 -0.162 2.832
H 2.230 1.299 -1.877
H 1.699 3.004 -0.314
SMILES: CS[C@@H](OCc1nc([C@H](CO)OC(F)(F)F)nn1CO)N(C)C

24
C7H13FO3
H -2.294 -1.563 -0.716
C -0.461 -1.181 -0.312
H 0.076 -1.435 1.741
H -1.203 0.525 0.735
H 2.496 1.231 0.548
H -3.117 1.848 -1.892
O -1.691 0.567 -1.264
F 2.418 -1.090 -0.532
H 2.795 -2.006 1.759
C 0.543 1.105 -0.402
C 0.530 -1.587 0.761
C 1.543 0.722 0.685
H 1.160 0.990 1.671
H -2.866 1.843 -0.132
H -0.041 -1.393 -1.301
H 0.771 -2.646 0.658
H -1.696 2.648 -1.202
C -2.370 1.795 -1.106
C 1.803 -0.768 0.685
H 0.960 0.896 -1.388
C -0.744 0.308 -0.241
O 2.690 -1.053 1.705
H 0.339 2.174 -0.350
O -1.643 -1.929 -0.110
SMILES: CO[C@@H]1CC[C@](O)(F)C[C@H]1O

16
C5H9NO
C 1.364 0.479 0.545
C 0.431 -0.718 0.581
C -1.616 -0.338 -0.724
N 1.911 0.898 1.814
H -2.323 -0.651 0.035
C -1.935 0.639 -1.570
H 2.177 0.226 -0.144
H -1.243 0.967 -2.335
H -0.431 -2.122 -0.757
C -0.290 -1.043 -0.715
H -2.897 1.127 -1.527
H 0.829 1.307 0.075
H 1.161 1.214 2.415
H 0.305 -0.720 -1.571
H 2.308 0.095 2.286
O 0.249 -1.361 1.590
SMILES: C=CCC(=O)CN

30
C10H13F3N2O2
O 1.148 0.641 -2.210
F -2.705 1.066 -0.670
O -1.450 -1.273 0.305
H -0.332 0.867 2.611
C 1.296 -0.230 -1.089
C -1.658 1.136 -1.484
H 3.082 0.727 -0.443
C -0.410 -0.583 0.962
C -2.331 0.302 2.324
H 1.061 0.910 0.679
H 0.327 2.381 -2.439
H 1.320 -1.048 2.198
C -0.368 1.473 -0.733
H -0.619 2.297 -0.067
H -0.038 -2.173 2.341
H -1.072 -1.943 -0.273
H 1.012 -2.240 0.923
H -2.702 0.922 3.127
C 0.856 -1.559 -1.552
C 0.377 0.364 0.026
C -1.034 0.272 2.036
H 3.362 -0.682 -1.482
H -3.038 -0.287 1.759
F -1.600 0.020 -2.203
H 2.890 -0.915 0.211
F -1.912 2.141 -2.350
N 0.704 1.902 -1.626
N 0.535 -2.628 -1.854
C 2.759 -0.287 -0.669
C 0.541 -1.572 1.643
SMILES: C=C[C@@](C)(O)[C@@H]1[C@H](C(F)(F)F)NO[C@]1(C)C#N

30
C10H13F3N2O2
H -0.027 -1.249 2.404
F -0.452 1.157 2.696
H 1.599 0.569 1.921
H -2.115 0.171 1.131
C -0.880 1.804 1.596
H -0.359 0.713 -3.644
H 2.339 0.761 0.326
H -1.481 -0.332 -2.754
N -2.155 1.531 -0.442
C 1.916 0.048 1.024
C -0.416 -0.035 -0.233
F -1.830 2.642 1.993
H -1.021 -0.872 -0.589
C 1.112 1.500 -1.620
H -2.757 0.870 -0.929
H -0.306 -3.640 2.080
C -0.464 0.057 -2.783
N 2.126 2.024 -1.798
O 1.294 -1.500 -0.713
F 0.138 2.524 1.131
C -0.197 0.838 -1.502
H 0.339 -3.493 0.350
C 0.081 -3.019 1.286
H 2.698 -0.655 1.320
C 0.236 -1.709 1.459
H 2.137 -1.880 -0.456
C -1.420 0.804 0.582
C 0.787 -0.770 0.405
H 0.232 -0.774 -2.862
O -1.155 1.916 -1.381
SMILES: C=C[C@@](C)(O)[C@H]1[C@@H](C(F)(F)F)NO[C@@]1(C)C#N